Calculated electron affinities of radicals (isolated molecules, 298.15 K, ±3 kJ/mol):

| radical | anion | electron affinity (kJ/mol) |
| --- | --- | --- |
| CC(=O)Oc1ccc2ccc(C[NH])nc2c1 | CC(=O)Oc1ccc2ccc(C[NH-])nc2c1 | 135.8 |
| [CH2]C(=O)Oc1ccc2ccc(C3CC3)cc2n1 | [CH2-]C(=O)Oc1ccc2ccc(C3CC3)cc2n1 | 229.2 |
| [CH2]C(=O)Oc1ccc2ccc(C)cc2n1 | [CH2-]C(=O)Oc1ccc2ccc(C)cc2n1 | 229.3 |
| [CH2]C(=O)Oc1ccc2ccc(CN)nc2c1 | [CH2-]C(=O)Oc1ccc2ccc(CN)nc2c1 | 233.5 |
| [CH2]C(=O)Oc1ccc2ccc(C=O)nc2c1 | [CH2-]C(=O)Oc1ccc2ccc(C=O)nc2c1 | 247.1 |